Bond dissociation enthalpy by substituent (computed, isolated molecules, 298.15 K, ±0.5 kcal/mol)

substituent: molecule | product | bond dissociation enthalpy (kcal/mol)
- acetyl: CC(=O)NCCc1cccc(C(C)=O)c1 | CC(=O)NCCc1cc[c]c(C(C)=O)c1 + [H] | 112.0
- isopropyl: CC(=O)NCCc1cccc(C(C)C)c1 | CC(=O)NCCc1cc[c]c(C(C)C)c1 + [H] | 112.8
- methyl: CC(=O)NCCc1cccc(C)c1 | CC(=O)NCCc1cc[c]c(C)c1 + [H] | 112.8
- hydroxymethyl: CC(=O)NCCc1cccc(CO)c1 | CC(=O)NCCc1cc[c]c(CO)c1 + [H] | 112.9
- methylthio: CSc1cccc(CCNC(C)=O)c1 | CSc1[c]ccc(CCNC(C)=O)c1 + [H] | 112.9
- vinyl: C=Cc1cccc(CCNC(C)=O)c1 | C=Cc1[c]ccc(CCNC(C)=O)c1 + [H] | 113.1
- hydroxy: CC(=O)NCCc1cccc(O)c1 | CC(=O)NCCc1cc[c]c(O)c1 + [H] | 113.6
- methoxycarbonyl: COC(=O)c1cccc(CCNC(C)=O)c1 | COC(=O)c1[c]ccc(CCNC(C)=O)c1 + [H] | 114.0
- carboxy: CC(=O)NCCc1cccc(C(=O)O)c1 | CC(=O)NCCc1cc[c]c(C(=O)O)c1 + [H] | 114.1
- cyano: CC(=O)NCCc1cccc(C#N)c1 | CC(=O)NCCc1cc[c]c(C#N)c1 + [H] | 114.8
- methylsulfonyl: CC(=O)NCCc1cccc(S(C)(=O)=O)c1 | CC(=O)NCCc1cc[c]c(S(C)(=O)=O)c1 + [H] | 115.0
- nitro: CC(=O)NCCc1cccc([N+](=O)[O-])c1 | CC(=O)NCCc1cc[c]c([N+](=O)[O-])c1 + [H] | 115.8

- methoxy: COCC(N)(O)[N+](=O)[O-] | CO[CH]C(N)(O)[N+](=O)[O-] + [H] | 95.8
- dimethylphosphino: CP(C)CC(N)(O)[N+](=O)[O-] | CP(C)[CH]C(N)(O)[N+](=O)[O-] + [H] | 97.5
- carboxy: NC(O)(CC(=O)O)[N+](=O)[O-] | NC(O)([CH]C(=O)O)[N+](=O)[O-] + [H] | 97.8
- 2-oxopropyl: CC(=O)CCC(N)(O)[N+](=O)[O-] | CC(=O)C[CH]C(N)(O)[N+](=O)[O-] + [H] | 100.0
- allyl: C=CCCC(N)(O)[N+](=O)[O-] | C=CC[CH]C(N)(O)[N+](=O)[O-] + [H] | 100.2
- cyanomethyl: N#CCCC(N)(O)[N+](=O)[O-] | N#CC[CH]C(N)(O)[N+](=O)[O-] + [H] | 102.5
- H: CC(N)(O)[N+](=O)[O-] | [CH2]C(N)(O)[N+](=O)[O-] + [H] | 104.5

- dimethylphosphino: CP(C)CCCC=O | [CH2]CP(C)C + [CH2]C=O | 81.3
- mercapto: O=CCCCS | [CH2]C=O + [CH2]CS | 82.5
- dihydroxyboryl: O=CCCCB(O)O | [CH2]C=O + [CH2]CB(O)O | 82.7
- hydroxymethyl: O=CCCCCO | [CH2]C=O + [CH2]CCO | 82.8
- aminomethyl: NCCCCC=O | [CH2]CCN + [CH2]C=O | 82.9
- methylsulfonyl: CS(=O)(=O)CCCC=O | [CH2]CS(C)(=O)=O + [CH2]C=O | 83.1
- formyl: O=CCCCC=O | [CH2]C=O + [CH2]CC=O | 83.4
- carboxy: O=CCCCC(=O)O | [CH2]C=O + [CH2]CC(=O)O | 83.6
- 4-nitrophenyl: O=CCCCc1ccc([N+](=O)[O-])cc1 | [CH2]C=O + [CH2]Cc1ccc([N+](=O)[O-])cc1 | 83.7
- methoxymethyl: COCCCCC=O | [CH2]CCOC + [CH2]C=O | 83.9
- 2-thienyl: O=CCCCc1cccs1 | [CH2]C=O + [CH2]Cc1cccs1 | 84.1
- fluoro: O=CCCCF | [CH2]C=O + [CH2]CF | 84.3